# Bond strengths of CC#Cc1cccc(Cc2ccc(Cl)cc2)c1 (calculated, gas phase, 298.15 K, ±0.6 kcal/mol)

bond	radicals formed	bond dissociation enthalpy (kcal/mol)
C-H	CC#Cc1cccc([CH]c2ccc(Cl)cc2)c1 + hydrogen atom ([H])	82.9
C-H	[CH2]C#Cc1cccc(Cc2ccc(Cl)cc2)c1 + hydrogen atom ([H])	88.3
C-C	CC#Cc1c[c]ccc1 + [CH2]c1ccc(Cl)cc1	90.5
C-C	[CH2]c1cccc(C#CC)c1 + Clc1cc[c]cc1	91.5
C-Cl	CC#Cc1cccc(Cc2cc[c]cc2)c1 + chlorine atom ([Cl])	97.2
C-H	CC#Cc1c[c]cc(Cc2ccc(Cl)cc2)c1 + hydrogen atom ([H])	112.7
C-H	CC#Cc1cccc(Cc2[c]cc(Cl)cc2)c1 + hydrogen atom ([H])	112.8
C-H	CC#Cc1cc[c]c(Cc2ccc(Cl)cc2)c1 + hydrogen atom ([H])	113.0
C-H	CC#Cc1[c]c(Cc2ccc(Cl)cc2)ccc1 + hydrogen atom ([H])	113.7
C-H	CC#Cc1[c]ccc(Cc2ccc(Cl)cc2)c1 + hydrogen atom ([H])	114.0
C-H	CC#Cc1cccc(Cc2c[c]c(Cl)cc2)c1 + hydrogen atom ([H])	114.2
C-C	methyl radical ([CH3]) + [C]#Cc1cccc(Cc2ccc(Cl)cc2)c1	123.3
C-C	[C]#CC + Clc1ccc(Cc2c[c]ccc2)cc1	139.5